**Calculated dissociation curves (isolated molecules, molecules kept rigid in the shapes that they have in contact, zero with the same shapes far apart, from a machine-learned potential, ±0.1 kcal/mol)**

C/C=C/C[SiH3] and CNC(C)=O, Si···C:

| distance (Å) | energy (kcal/mol) |
| --- | --- |
| 3.43 | -3.3 |
| 3.63 | -5.1 |
| 3.83 | -5.5 |
| 4.03 | -5.2 |
| 4.23 | -4.7 |
| 4.53 | -3.8 |
| 4.83 | -3.0 |
| 5.33 | -2.0 |
| 5.83 | -1.3 |
| 6.83 | -0.6 |
| 7.83 | -0.3 |
| 9.83 | -0.1 |

[Cl-] and CSC, Cl···H:

| distance (Å) | energy (kcal/mol) |
| --- | --- |
| 2.16 | -8.8 |
| 2.36 | -10.7 |
| 2.56 | -11.2 |
| 2.76 | -10.9 |
| 2.96 | -10.2 |
| 3.26 | -9.0 |
| 3.56 | -7.6 |
| 4.06 | -5.8 |
| 4.56 | -4.4 |
| 5.56 | -2.8 |
| 6.56 | -1.8 |
| 8.56 | -1.0 |

C/N=C/P(C)C and CBr, C···Br:

| distance (Å) | energy (kcal/mol) |
| --- | --- |
| 3.25 | -2.3 |
| 3.45 | -3.9 |
| 3.65 | -4.3 |
| 3.85 | -4.1 |
| 4.05 | -3.6 |
| 4.35 | -2.8 |
| 4.65 | -2.1 |
| 5.15 | -1.3 |
| 5.65 | -0.8 |
| 6.65 | -0.4 |
| 7.65 | -0.2 |
| 9.65 | -0.1 |

C[C@@](N)(F)C#N and Br, N···Br:

| distance (Å) | energy (kcal/mol) |
| --- | --- |
| 3.13 | -2.1 |
| 3.33 | -3.9 |
| 3.53 | -4.4 |
| 3.73 | -4.1 |
| 3.93 | -3.6 |
| 4.23 | -2.8 |
| 4.53 | -2.2 |
| 5.03 | -1.4 |
| 5.53 | -0.9 |
| 6.53 | -0.5 |
| 7.53 | -0.3 |
| 9.53 | -0.1 |

C#N and Oc1ccccn1, H···N:

| distance (Å) | energy (kcal/mol) |
| --- | --- |
| 1.69 | -2.2 |
| 1.89 | -4.9 |
| 2.09 | -5.5 |
| 2.29 | -5.2 |
| 2.49 | -4.5 |
| 2.79 | -3.4 |
| 3.09 | -2.5 |
| 3.59 | -1.5 |
| 4.09 | -0.9 |
| 5.09 | -0.4 |
| 6.09 | -0.2 |
| 8.09 | -0.1 |

N#Cc1ccccc1 and C1=CCC=C1, C···C:

| distance (Å) | energy (kcal/mol) |
| --- | --- |
| 3.02 | -1.9 |
| 3.22 | -3.8 |
| 3.42 | -4.3 |
| 3.62 | -4.0 |
| 3.82 | -3.5 |
| 4.12 | -2.7 |
| 4.42 | -1.9 |
| 4.92 | -1.1 |
| 5.42 | -0.6 |
| 6.42 | -0.2 |
| 7.42 | -0.1 |
| 9.42 | 0.0 |